Computed enthalpies of isomers (gas phase, 298.15 K):

C14H23N5OS (±0.04 eV):

isomer,enthalpy above the lowest of these (eV)
CN(c1nc[nH]n1)[C@@]12C[C@H]3CCCS[C@@H]3C[C@@H]1CNCO2,0.000
C=C[C@@H]1[C@@H](Cn2cnnn2)C[C@@H]2CC[C@@H](N)O[C@H]2[C@@H]1SC,1.472

C6H10N4O3S (±0.03 eV):

isomer,enthalpy above the lowest of these (eV)
NC(=O)[C@@H](CO)CCOc1nnsn1,0.000
COC(=O)[C@@H](CO)N(C)c1nnsn1,0.459
CC(C)NS(=O)(=O)c1cnc(O)nn1,0.712
COc1cnncc1S(=O)(=O)NCN,1.583

C8H14N2 (±0.009 eV):

isomer,enthalpy above the lowest of these (eV)
CC(C)(C)C/C=C/C=[N+]=[N-],0.000
CC(C)(C)C/C=C\C=[N+]=[N-],0.000